## Reaction enthalpies from bond strengths, computed (gas phase, 298.15 K, bond dissociation enthalpies in kJ/mol, from a machine-learned potential, ±2 kJ/mol)

NCOc1ncncn1 + F (hydrogen fluoride) → NCF + Oc1ncncn1
Broken: C-O in NCOc1ncncn1 378.9, F-H in F (hydrogen fluoride) 570.3
Formed: C-F in NCF 475.2, O-H in Oc1ncncn1 469.5
ΔH = 949.2 - 944.7 = 4.5 kJ/mol

CC(C)c1ccc(C(C)C)o1 + S (hydrogen sulfide) → CC(C)c1ccc(S)o1 + CCC (propane)
Broken: C-C in CC(C)c1ccc(C(C)C)o1 461.9, S-H in S (hydrogen sulfide) 380.5
Formed: C-S in CC(C)c1ccc(S)o1 397.2, C-H in CCC (propane) 411.8
ΔH = 842.4 - 809.0 = 33.4 kJ/mol

C=CC1C=CCC=C1 + O (water) → OC1C=CCC=C1 + C=C (ethylene)
Broken: C-C in C=CC1C=CCC=C1 316.1, O-H in O (water) 496.4
Formed: C-O in OC1C=CCC=C1 299.3, C-H in C=C (ethylene) 462.1
ΔH = 812.5 - 761.4 = 51.1 kJ/mol